Geometry and vibrations, computed (gas phase, Å, at the energy minimum):

**C#C[C@H](O)Cc1cc(S)cc([Si](C)(C)C)c1, C13H18OSSi**

34
C#C[C@H](O)Cc1cc(S)cc([Si](C)(C)C)c1 C13H18OSSi
H 1.5451 -0.7591 -4.4187
S 3.6591 0.7625 1.8170
O -2.4376 -1.1682 2.0939
H -1.1998 -1.9676 -3.5418
C 1.7406 -0.4873 -3.3802
C 2.0332 0.6637 1.1391
H 4.3115 0.5144 0.6774
H -1.6723 -1.4136 1.5646
C 0.4915 0.2740 -0.6971
H 2.2960 -1.3074 -2.9229
C -0.1122 -1.3337 4.6434
C -0.3468 0.8525 1.5221
H 0.6396 -1.7681 5.2547
C -0.5677 0.5370 0.1820
Si 0.1340 -0.1642 -2.4864
H -1.5911 0.5026 -0.1762
C 0.9636 0.9152 1.9936
C 1.7934 0.3407 -0.1976
H -1.0361 1.0182 -4.3213
H -2.8788 -0.0378 3.6819
H -0.1655 2.1598 -3.2927
C -1.5042 1.0627 2.4562
H -1.7000 1.4808 -2.7553
C -1.9962 -0.2546 3.0812
H -1.2290 1.7456 3.2604
H -0.4283 -2.5398 -2.0607
C -0.9397 -1.6921 -2.5185
H -2.3468 1.4930 1.9152
C -0.9727 -0.8508 3.9512
H -1.8704 -1.5301 -1.9722
C -0.7752 1.2557 -3.2887
H 2.6342 0.1426 -0.8511
H 1.1470 1.1584 3.0325
H 2.3817 0.3953 -3.3849

Harmonic vibrations (cm^-1): 17, 26, 55, 60, 83, 105, 112, 142, 156, 170, 174, 180, 186, 191, 196, 212, 224, 248, 254, 282, 330, 367, 387, 420, 438, 516, 520, 531, 566, 634, 647, 674, 676, 692, 703, 706, 746, 768, 773, 797, 821, 862, 864, 875, 882, 906, 912, 922, 928, 963, 1011, 1041, 1086, 1152, 1166, 1211, 1249, 1256, 1285, 1289, 1291, 1296, 1323, 1341, 1377, 1429, 1436, 1458, 1459, 1461, 1469, 1471, 1474, 1478, 1483, 1611, 1628, 2170, 2716, 3026, 3027, 3027, 3054, 3084, 3107, 3109, 3109, 3110, 3111, 3113, 3114, 3148, 3165, 3176, 3461, 3796
Zero-point energy: 710 kJ/mol
Entropy at 298.15 K (vibrations below 60 cm^-1 counted as 60): 608.2 J/(mol K)
Rotational constants (GHz): 0.498, 0.295, 0.212

**C(=C/c1ccc2cc3sccc3nc2c1)/c1cc[nH]c1, C17H12N2S**

32
C(=C/c1ccc2cc3sccc3nc2c1)/c1cc[nH]c1 C17H12N2S
H 0.4908 -1.5522 -1.8147
C -2.9582 0.9578 2.4643
S -4.7117 2.7639 1.7448
N -1.8694 0.2061 2.4987
H -2.3750 2.9898 -0.2288
C 2.8917 -1.8678 -3.9892
N 1.5710 -1.7603 -3.6410
C 3.6297 -1.8089 -2.8360
C 2.7228 -1.6466 -1.7444
C 2.4515 -1.0144 0.6863
C -3.1864 1.9790 1.4931
H 4.0286 -2.1038 -0.0978
C 0.2426 -0.3537 1.5627
C 3.1067 -1.5863 -0.3388
H 2.8536 -1.1692 1.6807
H 0.3301 -1.0980 2.3432
C -0.0311 1.6094 -0.4072
H -0.1283 2.3867 -1.1543
H -5.9621 1.8844 3.6517
C -5.0363 1.7502 3.1169
H -4.0809 0.1481 4.1997
C -4.0577 0.8581 3.3888
C 1.4532 -1.6308 -2.2873
H 0.8012 -1.7938 -4.2811
C 1.2299 -0.1946 0.6218
H 4.7027 -1.8645 -2.7683
C -0.9355 0.4393 1.5471
H 3.1905 -1.9762 -5.0157
C -1.0787 1.4380 0.5395
H 1.8756 0.9647 -1.0894
C 1.0820 0.8216 -0.3703
C -2.2428 2.2241 0.5248

Harmonic vibrations (cm^-1): 17, 29, 51, 84, 122, 138, 170, 222, 227, 272, 275, 330, 384, 409, 427, 471, 477, 492, 500, 514, 559, 588, 619, 638, 644, 668, 685, 698, 711, 729, 752, 765, 786, 798, 804, 814, 819, 844, 852, 863, 903, 909, 917, 922, 972, 982, 984, 986, 1041, 1079, 1093, 1093, 1155, 1161, 1171, 1190, 1227, 1248, 1256, 1275, 1316, 1325, 1334, 1378, 1401, 1405, 1425, 1459, 1470, 1477, 1521, 1528, 1546, 1586, 1601, 1631, 1661, 1685, 3145, 3166, 3172, 3180, 3189, 3203, 3230, 3246, 3248, 3270, 3277, 3692
Zero-point energy: 643 kJ/mol
Entropy at 298.15 K (vibrations below 60 cm^-1 counted as 60): 521.0 J/(mol K)
Rotational constants (GHz): 0.975, 0.132, 0.124

**FC1=CCC[C@H]1c1ccco1, C9H9FO**

20
FC1=CCC[C@H]1c1ccco1 C9H9FO
H 0.8989 2.2919 0.2008
C -0.7066 -0.7212 0.1652
C 1.1544 -0.1978 -1.3618
H 1.1429 -1.7324 0.1510
C -2.5312 -1.2267 1.2638
H -1.6533 0.3593 -1.4612
H 2.4758 -0.1076 1.1653
H -3.9444 -0.2717 -0.0784
C -1.7364 -0.1887 -0.5392
C 1.6980 1.5648 0.0389
H 2.6384 2.0638 0.2691
C 1.6495 1.0338 -1.3681
F 0.9215 -0.9530 -2.4402
H 1.9288 1.5842 -2.2526
H 0.9505 0.4876 1.8198
H -3.0543 -1.6863 2.0812
C -2.9310 -0.5204 0.1810
C 1.5008 0.2997 0.9009
O -1.1760 -1.3612 1.2740
C 0.7736 -0.7182 -0.0096

Harmonic vibrations (cm^-1): 40, 70, 116, 179, 256, 290, 338, 432, 553, 599, 610, 656, 678, 744, 763, 822, 823, 862, 878, 896, 908, 947, 953, 988, 1030, 1054, 1063, 1104, 1165, 1173, 1184, 1221, 1254, 1260, 1269, 1302, 1332, 1356, 1387, 1434, 1492, 1510, 1549, 1637, 1727, 3038, 3060, 3071, 3091, 3126, 3229, 3258, 3268, 3293
Zero-point energy: 421 kJ/mol
Entropy at 298.15 K (vibrations below 60 cm^-1 counted as 60): 397.2 J/(mol K)
Rotational constants (GHz): 2.071, 0.827, 0.715